Computed bond lengths and angles (gas phase, atoms numbered as in the SMILES, hydrogens last)

C/C(=C/O)C1CC1

bond: length (Å)
C1-C2: 1.499
C2=C3: 1.337
C3-O4: 1.362
C2-C5: 1.489
C5-C6: 1.515
C6-C7: 1.501
C7-C5: 1.503
C1-H8: 1.092
C1-H9: 1.089
C1-H10: 1.091
C3-H11: 1.081
O4-H12: 0.963
C5-H13: 1.084
C6-H14: 1.080
C6-H15: 1.080
C7-H16: 1.080
C7-H17: 1.079

angle: value (degrees)
C1-C2-C3: 120.8
C1-C2-C5: 117.9
C3-C2-C5: 121.3
C2-C3-O4: 125.9
C2-C5-C6: 120.8
C2-C5-C7: 119.4
C6-C5-C7: 59.6
C5-C6-C7: 59.8
C6-C7-C5: 60.6

C#Cc1cc([SiH3])n[nH]1

bond: length (Å)
C1#C2: 1.207
C2-C3: 1.416
C3:C4: 1.381
C4:C5: 1.413
C5-Si6: 1.860
C5:N7: 1.342
N7:N8: 1.335
N8:C3: 1.358
C1-H9: 1.062
C4-H10: 1.075
Si6-H11: 1.476
Si6-H12: 1.473
Si6-H13: 1.473
N8-H14: 1.004

angle: value (degrees)
C1-C2-C3: 179.6
C2-C3-C4: 132.0
C2-C3-N8: 122.2
C4-C3-N8: 105.8
C3-C4-C5: 105.4
C4-C5-Si6: 129.3
C4-C5-N7: 110.4
Si6-C5-N7: 120.3
C5-N7-N8: 105.2
N7-N8-C3: 113.2